# Bond dissociation enthalpy by substituent, computed (isolated molecules, 298.15 K, from a machine-learned potential, ±0.6 kcal/mol)

substituent	molecule	product	bond dissociation enthalpy (kcal/mol)
ethyl	CCCOC(=O)c1cccc(CC)c1	CC[CH]OC(=O)c1cccc(CC)c1 + [H]	97.9
methoxy	CCc1cccc(C(=O)OCOC)c1	CCc1cccc(C(=O)O[CH]OC)c1 + [H]	98.2
carboxy	CCc1cccc(C(=O)OCC(=O)O)c1	CCc1cccc(C(=O)O[CH]C(=O)O)c1 + [H]	91.9
isopropyl	CCc1cccc(C(=O)OCC(C)C)c1	CCc1cccc(C(=O)O[CH]C(C)C)c1 + [H]	98.1
carbamoyl	CCc1cccc(C(=O)OCC(N)=O)c1	CCc1cccc(C(=O)O[CH]C(N)=O)c1 + [H]	92.5
dimethylamino	CCc1cccc(C(=O)OCN(C)C)c1	CCc1cccc(C(=O)O[CH]N(C)C)c1 + [H]	96.0
acetyl	CCc1cccc(C(=O)OCC(C)=O)c1	CCc1cccc(C(=O)O[CH]C(C)=O)c1 + [H]	89.8
bromo	CCc1cccc(C(=O)OCBr)c1	CCc1cccc(C(=O)O[CH]Br)c1 + [H]	99.1
fluoro	CCc1cccc(C(=O)OCF)c1	CCc1cccc(C(=O)O[CH]F)c1 + [H]	101.2
nitro	CCc1cccc(C(=O)OC[N+](=O)[O-])c1	CCc1cccc(C(=O)O[CH][N+](=O)[O-])c1 + [H]	99.7
methoxycarbonyl	CCc1cccc(C(=O)OCC(=O)OC)c1	CCc1cccc(C(=O)O[CH]C(=O)OC)c1 + [H]	92.1
cyclopropyl	CCc1cccc(C(=O)OCC2CC2)c1	CCc1cccc(C(=O)O[CH]C2CC2)c1 + [H]	95.8
formyl	CCc1cccc(C(=O)OCC=O)c1	CCc1cccc(C(=O)O[CH]C=O)c1 + [H]	87.8
chloro	CCc1cccc(C(=O)OCCl)c1	CCc1cccc(C(=O)O[CH]Cl)c1 + [H]	98.1
trifluoromethyl	CCc1cccc(C(=O)OCC(F)(F)F)c1	CCc1cccc(C(=O)O[CH]C(F)(F)F)c1 + [H]	99.5
H	CCc1cccc(C(=O)OC)c1	[CH2]OC(=O)c1cccc(CC)c1 + [H]	99.1
acetoxy	CCc1cccc(C(=O)OCOC(C)=O)c1	CCc1cccc(C(=O)O[CH]OC(C)=O)c1 + [H]	100.6
methylthio	CCc1cccc(C(=O)OCSC)c1	CCc1cccc(C(=O)O[CH]SC)c1 + [H]	94.3
amino	CCc1cccc(C(=O)OCN)c1	CCc1cccc(C(=O)O[CH]N)c1 + [H]	98.2
tert-butyl	CCc1cccc(C(=O)OCC(C)(C)C)c1	CCc1cccc(C(=O)O[CH]C(C)(C)C)c1 + [H]	98.5
vinyl	C=CCOC(=O)c1cccc(CC)c1	C=C[CH]OC(=O)c1cccc(CC)c1 + [H]	83.0
ethynyl	C#CCOC(=O)c1cccc(CC)c1	C#C[CH]OC(=O)c1cccc(CC)c1 + [H]	87.2
hydroxy	CCc1cccc(C(=O)OCO)c1	CCc1cccc(C(=O)O[CH]O)c1 + [H]	97.9
methyl	CCOC(=O)c1cccc(CC)c1	C[CH]OC(=O)c1cccc(CC)c1 + [H]	97.6
cyano	CCc1cccc(C(=O)OCC#N)c1	CCc1cccc(C(=O)O[CH]C#N)c1 + [H]	90.1
phenyl	CCc1cccc(C(=O)OCc2ccccc2)c1	CCc1cccc(C(=O)O[CH]c2ccccc2)c1 + [H]	85.8
mercapto	CCc1cccc(C(=O)OCS)c1	CCc1cccc(C(=O)O[CH]S)c1 + [H]	96.6
methylsulfonyl	CCc1cccc(C(=O)OCS(C)(=O)=O)c1	CCc1cccc(C(=O)O[CH]S(C)(=O)=O)c1 + [H]	98.8
aminomethyl	CCc1cccc(C(=O)OCCN)c1	CCc1cccc(C(=O)O[CH]CN)c1 + [H]	97.8
hydroxymethyl	CCc1cccc(C(=O)OCCO)c1	CCc1cccc(C(=O)O[CH]CO)c1 + [H]	99.2
acetamido	CCc1cccc(C(=O)OCNC(C)=O)c1	CCc1cccc(C(=O)O[CH]NC(C)=O)c1 + [H]	99.4

substituent	molecule	product	bond dissociation enthalpy (kcal/mol)
trifluoromethyl	CC(=O)Nc1ccnc(C(F)(F)F)n1	CC(=O)Nc1c[c]nc(C(F)(F)F)n1 + [H]	108.8
chloro	CC(=O)Nc1ccnc(Cl)n1	CC(=O)Nc1c[c]nc(Cl)n1 + [H]	108.4
vinyl	C=Cc1nccc(NC(C)=O)n1	C=Cc1n[c]cc(NC(C)=O)n1 + [H]	107.2
isopropyl	CC(=O)Nc1ccnc(C(C)C)n1	CC(=O)Nc1c[c]nc(C(C)C)n1 + [H]	107.0
carbamoyl	CC(=O)Nc1ccnc(C(N)=O)n1	CC(=O)Nc1c[c]nc(C(N)=O)n1 + [H]	108.4
tert-butyl	CC(=O)Nc1ccnc(C(C)(C)C)n1	CC(=O)Nc1c[c]nc(C(C)(C)C)n1 + [H]	106.6
acetyl	CC(=O)Nc1ccnc(C(C)=O)n1	CC(=O)Nc1c[c]nc(C(C)=O)n1 + [H]	108.0
H	CC(=O)Nc1ccncn1	CC(=O)Nc1c[c]ncn1 + [H]	107.7
cyano	CC(=O)Nc1ccnc(C#N)n1	CC(=O)Nc1c[c]nc(C#N)n1 + [H]	108.9
benzyl	CC(=O)Nc1ccnc(Cc2ccccc2)n1	CC(=O)Nc1c[c]nc(Cc2ccccc2)n1 + [H]	107.5
methyl	CC(=O)Nc1ccnc(C)n1	CC(=O)Nc1c[c]nc(C)n1 + [H]	107.1
carboxy	CC(=O)Nc1ccnc(C(=O)O)n1	CC(=O)Nc1c[c]nc(C(=O)O)n1 + [H]	109.4
dimethylamino	CC(=O)Nc1ccnc(N(C)C)n1	CC(=O)Nc1c[c]nc(N(C)C)n1 + [H]	106.7
nitro	CC(=O)Nc1ccnc([N+](=O)[O-])n1	CC(=O)Nc1c[c]nc([N+](=O)[O-])n1 + [H]	109.6
phenyl	CC(=O)Nc1ccnc(-c2ccccc2)n1	CC(=O)Nc1c[c]nc(-c2ccccc2)n1 + [H]	107.2
mercapto	CC(=O)Nc1ccnc(S)n1	CC(=O)Nc1c[c]nc(S)n1 + [H]	108.0

substituent	molecule	product	bond dissociation enthalpy (kcal/mol)
tert-butyl	CC(=O)Oc1cnc(C(C)(C)C)cn1	CC(=O)Oc1[c]nc(C(C)(C)C)cn1 + [H]	107.2
cyano	CC(=O)Oc1cnc(C#N)cn1	CC(=O)Oc1[c]nc(C#N)cn1 + [H]	108.8
acetyl	CC(=O)Oc1cnc(C(C)=O)cn1	CC(=O)Oc1[c]nc(C(C)=O)cn1 + [H]	108.3
ethynyl	C#Cc1cnc(OC(C)=O)cn1	C#Cc1cnc(OC(C)=O)[c]n1 + [H]	108.0
carbamoyl	CC(=O)Oc1cnc(C(N)=O)cn1	CC(=O)Oc1[c]nc(C(N)=O)cn1 + [H]	108.8
ethyl	CCc1cnc(OC(C)=O)cn1	CCc1cnc(OC(C)=O)[c]n1 + [H]	107.6
methylsulfonyl	CC(=O)Oc1cnc(S(C)(=O)=O)cn1	CC(=O)Oc1[c]nc(S(C)(=O)=O)cn1 + [H]	109.2
vinyl	C=Cc1cnc(OC(C)=O)cn1	C=Cc1cnc(OC(C)=O)[c]n1 + [H]	107.5
H	CC(=O)Oc1cnccn1	CC(=O)Oc1[c]nccn1 + [H]	108.1
methoxycarbonyl	COC(=O)c1cnc(OC(C)=O)cn1	COC(=O)c1cnc(OC(C)=O)[c]n1 + [H]	108.1
phenyl	CC(=O)Oc1cnc(-c2ccccc2)cn1	CC(=O)Oc1[c]nc(-c2ccccc2)cn1 + [H]	107.7
isopropyl	CC(=O)Oc1cnc(C(C)C)cn1	CC(=O)Oc1[c]nc(C(C)C)cn1 + [H]	107.5
methylthio	CSc1cnc(OC(C)=O)cn1	CSc1cnc(OC(C)=O)[c]n1 + [H]	108.7
amino	CC(=O)Oc1cnc(N)cn1	CC(=O)Oc1[c]nc(N)cn1 + [H]	108.3
dimethylamino	CC(=O)Oc1cnc(N(C)C)cn1	CC(=O)Oc1[c]nc(N(C)C)cn1 + [H]	107.6
nitro	CC(=O)Oc1cnc([N+](=O)[O-])cn1	CC(=O)Oc1[c]nc([N+](=O)[O-])cn1 + [H]	109.5
mercapto	CC(=O)Oc1cnc(S)cn1	CC(=O)Oc1[c]nc(S)cn1 + [H]	108.7
bromo	CC(=O)Oc1cnc(Br)cn1	CC(=O)Oc1[c]nc(Br)cn1 + [H]	109.1
aminomethyl	CC(=O)Oc1cnc(CN)cn1	CC(=O)Oc1[c]nc(CN)cn1 + [H]	107.8
carboxy	CC(=O)Oc1cnc(C(=O)O)cn1	CC(=O)Oc1[c]nc(C(=O)O)cn1 + [H]	109.7
fluoro	CC(=O)Oc1cnc(F)cn1	CC(=O)Oc1[c]nc(F)cn1 + [H]	109.6
benzyl	CC(=O)Oc1cnc(Cc2ccccc2)cn1	CC(=O)Oc1[c]nc(Cc2ccccc2)cn1 + [H]	107.9
cyclopropyl	CC(=O)Oc1cnc(C2CC2)cn1	CC(=O)Oc1[c]nc(C2CC2)cn1 + [H]	107.8
formyl	CC(=O)Oc1cnc(C=O)cn1	CC(=O)Oc1[c]nc(C=O)cn1 + [H]	108.7
trifluoromethyl	CC(=O)Oc1cnc(C(F)(F)F)cn1	CC(=O)Oc1[c]nc(C(F)(F)F)cn1 + [H]	108.9
acetoxy	CC(=O)Oc1cnc(OC(C)=O)cn1	CC(=O)Oc1[c]nc(OC(C)=O)cn1 + [H]	109.0
methoxy	COc1cnc(OC(C)=O)cn1	COc1cnc(OC(C)=O)[c]n1 + [H]	109.0
hydroxy	CC(=O)Oc1cnc(O)cn1	CC(=O)Oc1[c]nc(O)cn1 + [H]	109.5
hydroxymethyl	CC(=O)Oc1cnc(CO)cn1	CC(=O)Oc1[c]nc(CO)cn1 + [H]	108.8
chloro	CC(=O)Oc1cnc(Cl)cn1	CC(=O)Oc1[c]nc(Cl)cn1 + [H]	109.1
acetamido	CC(=O)Nc1cnc(OC(C)=O)cn1	CC(=O)Nc1cnc(OC(C)=O)[c]n1 + [H]	108.8